Computed bond dissociation enthalpy by substituent (isolated molecules, 298.15 K, ±0.02 eV)

substituent	molecule	product	bond dissociation enthalpy (eV)
cyclobutyl	CC(=O)c1nccc(C2CCC2)n1	CC(=O)c1n[c]cc(C2CCC2)n1 + [H]	4.634
formyl	CC(=O)c1nccc(C=O)n1	CC(=O)c1n[c]cc(C=O)n1 + [H]	4.661
H	CC(=O)c1ncccn1	CC(=O)c1n[c]ccn1 + [H]	4.612
trimethylsilyl	CC(=O)c1nccc([Si](C)(C)C)n1	CC(=O)c1n[c]cc([Si](C)(C)C)n1 + [H]	4.581
ethyl	CCc1ccnc(C(C)=O)n1	CCc1c[c]nc(C(C)=O)n1 + [H]	4.625
methylsulfinyl	CC(=O)c1nccc(S(C)=O)n1	CC(=O)c1n[c]cc(S(C)=O)n1 + [H]	4.656
nitro	CC(=O)c1nccc([N+](=O)[O-])n1	CC(=O)c1n[c]cc([N+](=O)[O-])n1 + [H]	4.682
acetyl	CC(=O)c1ccnc(C(C)=O)n1	CC(=O)c1c[c]nc(C(C)=O)n1 + [H]	4.663
carboxy	CC(=O)c1nccc(C(=O)O)n1	CC(=O)c1n[c]cc(C(=O)O)n1 + [H]	4.695
acetamido	CC(=O)Nc1ccnc(C(C)=O)n1	CC(=O)Nc1c[c]nc(C(C)=O)n1 + [H]	4.684
dimethylamino	CC(=O)c1nccc(N(C)C)n1	CC(=O)c1n[c]cc(N(C)C)n1 + [H]	4.653
carbamoyl	CC(=O)c1nccc(C(N)=O)n1	CC(=O)c1n[c]cc(C(N)=O)n1 + [H]	4.676
2-thienyl	CC(=O)c1nccc(-c2cccs2)n1	CC(=O)c1n[c]cc(-c2cccs2)n1 + [H]	4.638
hydroxy	CC(=O)c1nccc(O)n1	CC(=O)c1n[c]cc(O)n1 + [H]	4.698
vinyl	C=Cc1ccnc(C(C)=O)n1	C=Cc1c[c]nc(C(C)=O)n1 + [H]	4.640
acetoxy	CC(=O)Oc1ccnc(C(C)=O)n1	CC(=O)Oc1c[c]nc(C(C)=O)n1 + [H]	4.680